Distorted molecules, calculated positions (bohr) and forces (hartree/bohr, ±0.00018). Atoms in the order of the SMILES, hydrogens last

O=C/C=C/C(=O)Cc1ccncc1

Energy above the relaxed shape: 0.0497 hartree

{"atoms": ["O", "C", "C", "C", "C", "O", "C", "C", "C", "C", "N", "C", "C", "H", "H", "H", "H", "H", "H", "H", "H", "H"],
 "positions": [[4.99, 0.448, 6.399], [4.279, -1.312, 5.13], [1.941, -1.254, 3.618], [1.221, -3.28, 2.286], [-1.089, -3.432, 0.7], [-1.609, -5.741, -0.709], [-2.819, -1.158, 0.507], [-1.776, 0.736, -1.354], [-1.359, 3.243, -0.694], [-0.394, 4.895, -2.495], [0.173, 4.223, -4.857], [-0.235, 1.808, -5.473], [-1.193, 0.014, -3.817], [5.36, -3.093, 5.042], [0.879, 0.492, 3.65], [2.356, -4.985, 2.289], [-4.639, -1.862, -0.146], [-3.08, -0.271, 2.345], [-1.782, 3.919, 1.188], [-0.06, 6.856, -2.014], [0.229, 1.286, -7.396], [-1.477, -1.913, -4.436]],
 "forces": [[-0.0003, 0.0007, 0.0], [0.0002, -0.0017, -0.0004], [-0.0013, 0.0047, 0.0011], [-0.0136, -0.0167, -0.0169], [-0.0188, -0.1095, -0.0622], [0.032, 0.1378, 0.0842], [0.0, -0.0147, -0.0061], [0.0015, 0.0005, -0.0021], [-0.0003, -0.0011, 0.0007], [0.0002, 0.0011, -0.0006], [-0.0001, -0.0003, 0.0008], [-0.0001, 0.0005, -0.0005], [-0.0002, -0.0002, -0.0001], [-0.0001, 0.0001, -0.0001], [0.0001, 0.0001, 0.0002], [0.0005, 0.0001, 0.0004], [-0.0007, 0.001, -0.0002], [0.0011, -0.0016, 0.0008], [0.0, 0.0003, 0.0003], [-0.0001, -0.0004, 0.0], [0.0, -0.0002, 0.0001], [0.0001, -0.0005, 0.0003]]}

O=C(O)[C@@H](S)NS

Energy above the relaxed shape: 0.0174 hartree

{"atoms": ["O", "C", "O", "C", "S", "N", "S", "H", "H", "H", "H", "H"],
 "positions": [[-1.816, 2.637, -0.384], [0.03, 1.606, 0.602], [1.961, 2.728, 1.876], [0.508, -1.159, 0.268], [-0.158, -2.707, 3.181], [-1.177, -2.457, -1.557], [-0.536, -1.877, -4.654], [1.445, 4.667, 1.819], [2.473, -1.497, -0.353], [1.115, -1.05, 4.716], [-3.003, -2.034, -1.014], [-1.071, 0.766, -4.793]],
 "forces": [[0.04, -0.0071, 0.0296], [-0.0215, 0.0145, -0.0334], [-0.0412, 0.066, -0.0128], [0.0068, -0.0198, -0.0208], [0.0063, -0.0016, 0.0267], [0.0002, 0.0186, 0.0191], [-0.01, 0.0314, 0.0031], [0.0195, -0.061, 0.0052], [-0.0093, 0.0032, 0.0037], [-0.008, -0.0095, -0.0095], [0.0108, -0.0042, -0.012], [0.0063, -0.0304, 0.001]]}